A distorted molecule, calculated positions (Å) and forces (eV/Å, ±0.009). Atoms in the order of the SMILES, hydrogens last

O=C(O)C(CBr)C(=O)O:

Energy above the relaxed shape: 0.46 eV

14
positions, forces
O -1.51 1.19 -0.89 0.05 0.01 0.03
C -1.16 0.12 -0.46 -0.05 0.06 -0.05
O -1.79 -1.01 -0.76 0.07 0.04 0.05
C -0.01 -0.12 0.49 0.37 0.06 0.27
C 0.91 -1.23 -0.01 0.04 -0.05 -0.04
Br 1.64 -0.76 -1.75 -0.01 0.00 0.00
C 0.83 1.11 0.88 4.40 -0.40 3.23
O 1.88 0.94 1.66 -5.31 0.87 -3.93
O 0.45 2.30 0.45 0.58 -0.54 0.49
H -2.51 -0.79 -1.36 -0.01 0.00 -0.01
H -0.45 -0.48 1.42 0.00 -0.01 0.01
H 1.75 -1.34 0.66 0.00 0.02 0.02
H 0.37 -2.16 -0.14 -0.01 0.01 0.00
H -0.32 2.20 -0.14 -0.11 -0.08 -0.08